Conformers, computed (isolated molecules, atoms numbered as in the SMILES, hydrogens last, ±0.4 kJ/mol)

FC(F)[C@@H]1CC[C@@H]2NC[C@@H]2N1:

{"conformer": "1", "shape": "F1-C2-C4-C5 59°", "delta_e_kj_per_mol": 0.0}
{"conformer": "2", "shape": "F1-C2-C4-C5 -53°", "delta_e_kj_per_mol": 8.1}
{"conformer": "3", "shape": "F1-C2-C4-C5 58°", "delta_e_kj_per_mol": 12.2}
{"conformer": "4", "shape": "F1-C2-C4-C5 178°", "delta_e_kj_per_mol": 13.4}
{"conformer": "5", "shape": "F1-C2-C4-C5 178°", "delta_e_kj_per_mol": 14.8}

FC(F)[C@@H]1CC[C@H]2NC[C@H]2N1:

{"conformer": "1", "shape": "F1-C2-C4-C5 179°", "delta_e_kj_per_mol": 0.0}
{"conformer": "2", "shape": "F1-C2-C4-C5 64°", "delta_e_kj_per_mol": 3.5}
{"conformer": "3", "shape": "F1-C2-C4-C5 -64°", "delta_e_kj_per_mol": 4.5}
{"conformer": "4", "shape": "F1-C2-C4-C5 -69°", "delta_e_kj_per_mol": 11.0}
{"conformer": "5", "shape": "F1-C2-C4-C5 -179°", "delta_e_kj_per_mol": 13.5}

N[C@@H](F)C(=O)OCc1ccccc1:

{"conformer": "1", "shape": "H14-N1-C2-F3 -68°; N1-C2-C4-O5 -33°; C2-C4-O6-C7 177°; C4-O6-C7-C8 91°; O6-C7-C8-C9 92°", "delta_e_kj_per_mol": 0.0}
{"conformer": "2", "shape": "H14-N1-C2-F3 -68°; N1-C2-C4-O5 -34°; C2-C4-O6-C7 175°; C4-O6-C7-C8 -82°; O6-C7-C8-C9 102°", "delta_e_kj_per_mol": 0.2}
{"conformer": "3", "shape": "H14-N1-C2-F3 57°; N1-C2-C4-O5 -32°; C2-C4-O6-C7 176°; C4-O6-C7-C8 -174°; O6-C7-C8-C9 78°", "delta_e_kj_per_mol": 1.9}
{"conformer": "4", "shape": "H14-N1-C2-F3 63°; N1-C2-C4-O5 129°; C2-C4-O6-C7 179°; C4-O6-C7-C8 -85°; O6-C7-C8-C9 98°", "delta_e_kj_per_mol": 2.1}
{"conformer": "5", "shape": "H14-N1-C2-F3 63°; N1-C2-C4-O5 127°; C2-C4-O6-C7 -176°; C4-O6-C7-C8 81°; O6-C7-C8-C9 -108°", "delta_e_kj_per_mol": 3.1}

c1ccc(Cc2cc(-c3cccs3)on2)cc1:

{"conformer": "1", "shape": "C3-C4-C5-C6 62°; C4-C5-C6-C7 58°; C7-C8-C9-C10 -178°", "delta_e_kj_per_mol": 0.0}
{"conformer": "2", "shape": "C3-C4-C5-C6 118°; C4-C5-C6-C7 -59°; C7-C8-C9-C10 -8°", "delta_e_kj_per_mol": 1.7}

NCC=C=CCCCl:

{"conformer": "1", "shape": "H9-N1-C2-C3 55°; N1-C2-C3-C4 -3°; C4-C5-C6-C7 117°; C5-C6-C7-Cl8 -67°", "delta_e_kj_per_mol": 0.0}
{"conformer": "2", "shape": "H9-N1-C2-C3 -172°; N1-C2-C3-C4 -118°; C4-C5-C6-C7 -8°; C5-C6-C7-Cl8 -70°", "delta_e_kj_per_mol": 0.1}
{"conformer": "3", "shape": "H9-N1-C2-C3 66°; N1-C2-C3-C4 -124°; C4-C5-C6-C7 -1°; C5-C6-C7-Cl8 -179°", "delta_e_kj_per_mol": 4.4}
{"conformer": "4", "shape": "H9-N1-C2-C3 -68°; N1-C2-C3-C4 114°; C4-C5-C6-C7 102°; C5-C6-C7-Cl8 -66°", "delta_e_kj_per_mol": 4.5}
{"conformer": "5", "shape": "H9-N1-C2-C3 -177°; N1-C2-C3-C4 -122°; C4-C5-C6-C7 113°; C5-C6-C7-Cl8 63°", "delta_e_kj_per_mol": 4.8}

O=C(O)[C@@H]1CN[C@@]2(COC3CCCC3)CCCC[C@@H]12:

{"conformer": "1", "shape": "O1-C2-O3-H20 -1°; O1-C2-C4-C5 115°; N6-C7-C8-O9 -178°; C7-C8-O9-C10 -176°; C8-O9-C10-C11 -168°; N6 on C7 equatorial; C8 on C7 axial; C4 on C19 axial", "delta_e_kj_per_mol": 0.0}
{"conformer": "2", "shape": "O1-C2-O3-H20 1°; O1-C2-C4-C5 0°; N6-C7-C8-O9 -61°; C7-C8-O9-C10 173°; C8-O9-C10-C11 71°; hydrogen bond N6-H···O9 2.28 Å", "delta_e_kj_per_mol": 1.2}
{"conformer": "3", "shape": "O1-C2-O3-H20 -1°; O1-C2-C4-C5 81°; N6-C7-C8-O9 60°; C7-C8-O9-C10 -180°; C8-O9-C10-C11 172°; N6 on C7 equatorial; C8 on C7 axial; C4 on C19 axial", "delta_e_kj_per_mol": 1.5}
{"conformer": "4", "shape": "O1-C2-O3-H20 0°; O1-C2-C4-C5 109°; N6-C7-C8-O9 -53°; C7-C8-O9-C10 -177°; C8-O9-C10-C11 169°", "delta_e_kj_per_mol": 3.2}
{"conformer": "5", "shape": "O1-C2-O3-H20 -1°; O1-C2-C4-C5 83°; N6-C7-C8-O9 58°; C7-C8-O9-C10 -178°; C8-O9-C10-C11 -70°; N6 on C7 equatorial; C8 on C7 axial; C4 on C19 axial", "delta_e_kj_per_mol": 4.1}